Electron affinities of radicals (computed, isolated molecules, 298.15 K, machine-learned potential, ±0.02 eV)

radical                        anion                           electron affinity (eV)
CC([O])C(O)S(C)(=O)=O          CC([O-])C(O)S(C)(=O)=O          3.216
CC(O)[C](O)S(C)(=O)=O          CC(O)[C-](O)S(C)(=O)=O          1.812
CC(O)C([O])S(C)(=O)=O          CC(O)C([O-])S(C)(=O)=O          3.557
[CH2]S(=O)(=O)C(O)C(C)O        [CH2-]S(=O)(=O)C(O)C(C)O        2.635
CC([O])C(O)c1ccc(C(F)(F)F)cc1  CC([O-])C(O)c1ccc(C(F)(F)F)cc1  3.023
CC(O)C([O])c1ccc(C(F)(F)F)cc1  CC(O)C([O-])c1ccc(C(F)(F)F)cc1  3.068
CC([O])C(O)c1ccc(F)cc1         CC([O-])C(O)c1ccc(F)cc1         2.834
CC(O)C([O])c1ccc(F)cc1         CC(O)C([O-])c1ccc(F)cc1         2.891
CC([O])C(O)c1cccs1             CC([O-])C(O)c1cccs1             2.800
CC(O)C([O])c1cccs1             CC(O)C([O-])c1cccs1             2.898
CC([O])C(O)c1ccncc1            CC([O-])C(O)c1ccncc1            2.974
CC(O)C([O])c1ccncc1            CC(O)C([O-])c1ccncc1            3.015
CCC([O])C(O)C(F)(F)F           CCC([O-])C(O)C(F)(F)F           3.118
CCC(O)C([O])C(F)(F)F           CCC(O)C([O-])C(F)(F)F           3.274
CCC([O])C(O)COC                CCC([O-])C(O)COC                2.570
CCC(O)C([O])COC                CCC(O)C([O-])COC                2.607